Calculated proton affinities (gas phase, 298.15 K, ±0.02 eV)

**NCS(=O)(=O)C1(F)CN1**

ion formed,atom,proton affinity (eV)
[NH3+]CS(=O)(=O)C1(F)CN1,N,8.975
NCS(=O)(=O)C1(F)C[NH2+]1,N,8.871
NCS(=O)(=[OH+])C1(F)CN1,O,8.224

**NCSC1CCCC1**

ion formed,atom,proton affinity (eV)
[NH3+]CSC1CCCC1,N,9.492
NC[SH+]C1CCCC1,S,9.093

**NCSc1ccnc2cccnc12**

ion formed,atom,proton affinity (eV)
NCSc1ccnc2ccc[nH+]c12,N,10.120
[NH3+]CSc1ccnc2cccnc12,N,10.007
NCSc1cc[nH+]c2cccnc12,N,9.904
NC[SH+]c1ccnc2cccnc12,S,9.006

**NCSc1nnon1**

ion formed,atom,proton affinity (eV)
[NH3+]CSc1nnon1,N,8.971
NCSc1n[nH+]on1,N,7.537

**NCc1c(Br)ccc2c1COCC2C(=O)O**

ion formed,atom,proton affinity (eV)
[NH3+]Cc1c(Br)ccc2c1COCC2C(=O)O,N,9.628
NCc1c(Br)ccc2c1C[OH+]CC2C(=O)O,O,9.069
NCc1c(Br)ccc2c1COCC2C(O)=[OH+],O,9.062

**NCc1c(NN)ncc2c(C(F)(F)F)cccc12**

ion formed,atom,proton affinity (eV)
NCc1c(NN)[nH+]cc2c(C(F)(F)F)cccc12,N,10.229
NNc1ncc2c(C(F)(F)F)cccc2c1C[NH3+],N,9.862
NCc1c(N[NH3+])ncc2c(C(F)(F)F)cccc12,N,9.749
NCc1c([NH2+]N)ncc2c(C(F)(F)F)cccc12,N,9.735